Bonds broken and formed, computed (isolated molecules, 298.15 K, bond dissociation enthalpies in kJ/mol, machine-learned potential, ±2 kJ/mol):

CSCCCCCN + ClCl -> NCCl + CSCCCCCl: ΔH -117 kJ/mol
  broken: C-C in CSCCCCCN 342, Cl-Cl in ClCl 242
  formed: C-Cl in NCCl 343, C-Cl in CSCCCCCl 358

CN(C)C(O)C(=O)OCC(F)(F)F + OO -> OOCC(F)(F)F + CN(C)C(O)C(=O)O: ΔH -23 kJ/mol
  broken: O-C in CN(C)C(O)C(=O)OCC(F)(F)F 419, O-O in OO 210
  formed: O-O in OOCC(F)(F)F 186, C-O in CN(C)C(O)C(=O)O 466

CC(C)c1cc(F)n[nH]1 + BrBr -> Fc1cc(Br)[nH]n1 + CC(C)Br: ΔH -8 kJ/mol
  broken: C-C in CC(C)c1cc(F)n[nH]1 456, Br-Br in BrBr 192
  formed: C-Br in Fc1cc(Br)[nH]n1 358, C-Br in CC(C)Br 298